Enthalpies of homolysis (calculated, isolated molecules, 298.15 K, from a machine-learned potential, ±1.9 kJ/mol)

FC(F)C(Br)CS

bond	radicals formed	enthalpy of homolysis (kJ/mol)
C-F	[F] + F[CH]C(Br)CS	488.8
C-H	F[C](F)C(Br)CS + [H]	416.4
C-H	FC(F)[C](Br)CS + [H]	409.3
C-H	FC(F)C(Br)[CH]S + [H]	390.9
C-C	F[CH]F + SC[CH]Br	379.5
S-H	FC(F)C(Br)C[S] + [H]	368.1
C-C	FC(F)[CH]Br + [CH2]S	351.9
C-S	[CH2]C(Br)C(F)F + [SH]	306.3
C-Br	FC(F)[CH]CS + [Br]	288.2

C=CCSSC

bond	radicals formed	enthalpy of homolysis (kJ/mol)
C-H	[CH]=CCSSC + [H]	467.3
C-H	C=[C]CSSC + [H]	453.4
C-C	[CH]=C + [CH2]SSC	400.5
C-H	[CH2]SSCC=C + [H]	400.0
C-H	C=C[CH]SSC + [H]	349.7
S-S	C=CC[S] + C[S]	275.2
C-S	C=CCS[S] + [CH3]	248.5
C-S	[CH2]C=C + CS[S]	189.0

Fc1cccnc1

bond	radicals formed	enthalpy of homolysis (kJ/mol)
C-F	[F] + [c]1cccnc1	524.9
C-H	Fc1[c]ccnc1 + [H]	479.6
C-H	Fc1c[c]cnc1 + [H]	473.4
C-H	Fc1cc[c]nc1 + [H]	454.0
C-H	Fc1[c]nccc1 + [H]	452.4

CC(C)c1cccc(C(=O)NCCl)c1

bond	radicals formed	enthalpy of homolysis (kJ/mol)
C-H	CC(C)c1c[c]cc(C(=O)NCCl)c1 + [H]	471.8
C-H	CC(C)c1[c]ccc(C(=O)NCCl)c1 + [H]	471.6
C-H	CC(C)c1cc[c]c(C(=O)NCCl)c1 + [H]	463.6
C-H	CC(C)c1[c]c(C(=O)NCCl)ccc1 + [H]	460.3
N-H	CC(C)c1cccc(C(=O)[N]CCl)c1 + [H]	453.9
C-C	CC(C)c1c[c]ccc1 + O=[C]NCCl	428.5
C-C	C[CH]C + O=C(NCCl)c1c[c]ccc1	424.6
C-H	[CH2]C(C)c1cccc(C(=O)NCCl)c1 + [H]	424.2
C-N	CC(C)c1cccc([C]=O)c1 + [NH]CCl	399.2
C-H	CC(C)c1cccc(C(=O)N[CH]Cl)c1 + [H]	394.6
C-N	CC(C)c1cccc(C([NH])=O)c1 + [CH2]Cl	389.4
C-H	C[C](C)c1cccc(C(=O)NCCl)c1 + [H]	363.6
C-Cl	[CH2]NC(=O)c1cccc(C(C)C)c1 + [Cl]	324.8
C-C	[CH3] + C[CH]c1cccc(C(=O)NCCl)c1	320.8

c1cc2nnsc2cn1

bond	radicals formed	enthalpy of homolysis (kJ/mol)
C-H	[c]1cncc2snnc12 + [H]	483.0
C-H	[c]1cc2nnsc2cn1 + [H]	457.6
C-H	[c]1nccc2nnsc12 + [H]	448.7

CSC(C)(C)CC#N

bond	radicals formed	enthalpy of homolysis (kJ/mol)
C-C	[CH2]C(C)(C)SC + [C]#N	502.1
C-H	[CH2]C(C)(CC#N)SC + [H]	424.4
C-H	[CH2]SC(C)(C)CC#N + [H]	391.6
C-H	CSC(C)(C)[CH]C#N + [H]	389.0
C-C	CS[C](C)CC#N + [CH3]	350.6
C-C	CS[C](C)C + [CH2]C#N	319.2
C-S	[CH3] + CC(C)([S])CC#N	310.0
C-S	C[S] + C[C](C)CC#N	296.8

CCCS(=O)(=O)NCCc1ccccc1

bond	radicals formed	enthalpy of homolysis (kJ/mol)
C-H	CCCS(=O)(=O)NCCc1cc[c]cc1 + [H]	473.0
C-H	CCCS(=O)(=O)NCCc1[c]cccc1 + [H]	471.6
C-H	CCCS(=O)(=O)NCCc1c[c]ccc1 + [H]	471.1
C-C	[CH2]CNS(=O)(=O)CCC + [c]1ccccc1	442.1
N-H	CCCS(=O)(=O)[N]CCc1ccccc1 + [H]	429.4
C-H	[CH2]CCS(=O)(=O)NCCc1ccccc1 + [H]	425.5
C-H	CC[CH]S(=O)(=O)NCCc1ccccc1 + [H]	419.0
C-H	C[CH]CS(=O)(=O)NCCc1ccccc1 + [H]	409.5
C-H	CCCS(=O)(=O)N[CH]Cc1ccccc1 + [H]	392.3
C-C	[CH2]C + [CH2]S(=O)(=O)NCCc1ccccc1	388.4
C-H	CCCS(=O)(=O)NC[CH]c1ccccc1 + [H]	385.2
C-N	CCCS([NH])(=O)=O + [CH2]Cc1ccccc1	381.0
C-C	[CH3] + [CH2]CS(=O)(=O)NCCc1ccccc1	375.4
N-S	CCC[S](=O)=O + [NH]CCc1ccccc1	320.2
C-S	[CH2]CC + O=[S](=O)NCCc1ccccc1	316.6
C-C	[CH2]NS(=O)(=O)CCC + [CH2]c1ccccc1	314.9

C=Cc1nc(Br)cs1

bond	radicals formed	enthalpy of homolysis (kJ/mol)
C-H	C=Cc1nc(Br)[c]s1 + [H]	501.2
C-C	[CH]=C + Brc1cs[c]n1	493.8
C-H	[CH]=Cc1nc(Br)cs1 + [H]	467.0
C-H	C=[C]c1nc(Br)cs1 + [H]	435.5
C-Br	C=Cc1n[c]cs1 + [Br]	343.5